# Computed proton affinities (isolated molecules, 298.15 K, machine-learned potential, ±0.5 kcal/mol)

## COC(=O)CS(=O)(=O)NCc1ccccc1

ion formed: atom, proton affinity (kcal/mol)
COC(=[OH+])CS(=O)(=O)NCc1ccccc1: O, 205.3
COC(=O)CS(=O)(=[OH+])NCc1ccccc1: O, 200.5

## COCNS(=O)(=O)CC(=O)O

C[OH+]CNS(=O)(=O)CC(=O)O: O, 204.2
COCNS(=O)(=O)CC(O)=[OH+]: O, 200.0
COCNS(=O)(=[OH+])CC(=O)O: O, 197.4

## COCNS(=O)(=O)CC(C)(C)C

COCNS(=O)(=[OH+])CC(C)(C)C: O, 202.4
C[OH+]CNS(=O)(=O)CC(C)(C)C: O, 202.3

## COCNS(=O)(=O)CC(N)=O

COCNS(=O)(=O)CC(N)=[OH+]: O, 213.5

## COCNS(=O)(=O)CC1CC1

COCNS(=O)(=[OH+])CC1CC1: O, 202.1
C[OH+]CNS(=O)(=O)CC1CC1: O, 201.4

## COCNS(=O)(=O)CC=O

C[OH+]CNS(=O)(=O)CC=O: O, 202.9
COCNS(=O)(=O)CC=[OH+]: O, 197.8
COCNS(=O)(=[OH+])CC=O: O, 196.6

## COCNS(=O)(=O)CCN

COCNS(=O)(=O)CC[NH3+]: N, 226.6

## COCNS(=O)(=O)CCO

C[OH+]CNS(=O)(=O)CCO: O, 203.9
COCNS(=O)(=[OH+])CCO: O, 200.9